**Bond lengths and angles of O=C(CCC(=O)c1ccco1)c1ccccc1, computed (gas phase, atoms numbered as in the SMILES, hydrogens last)**

bond: length (Å)
O1=C2: 1.215
C2-C3: 1.516
C3-C4: 1.514
C4-C5: 1.512
C5=O6: 1.216
C5-C7: 1.466
C7:C8: 1.362
C8:C9: 1.424
C9:C10: 1.359
C10:O11: 1.352
C2-C12: 1.493
C12:C13: 1.395
C13:C14: 1.391
C14:C15: 1.390
C15:C16: 1.393
C16:C17: 1.387
O11:C7: 1.366
C17:C12: 1.396

angle: value (degrees)
O1-C2-C3: 120.7
O1-C2-C12: 120.7
C3-C2-C12: 118.6
C2-C3-C4: 111.2
C3-C4-C5: 111.3
C4-C5-O6: 122.5
C4-C5-C7: 117.5
O6-C5-C7: 120.0
C5-C7-C8: 131.4
C5-C7-O11: 118.4
C8-C7-O11: 110.2
C7-C8-C9: 106.2
C8-C9-C10: 106.0
C9-C10-O11: 110.9